Reaction energies, calculated (gas phase, 298.15 K, from a machine-learned potential, ±4 kJ/mol)

reaction: heat of reaction (kJ/mol)
- CCc1ccc2cccc(C(=O)O)c2c1 + chlorine (ClCl) -> O=C(O)c1cccc2ccc(CCCl)cc12 + hydrogen chloride (Cl): -120
- CCc1ccc2cccc(C(=O)O)c2c1 + chlorine (ClCl) -> CCc1cc2c(C(=O)O)cccc2cc1Cl + hydrogen chloride (Cl): -124
- CCc1ccc2cccc(C(=O)O)c2c1 + nitric acid (O[N+](=O)[O-]) -> CCc1cc([N+](=O)[O-])c2cccc(C(=O)O)c2c1 + water (O): -111
- CCc1ccc2cccc(C(=O)O)c2c1 + chlorine (ClCl) -> CCc1ccc2cccc(C(=O)O)c2c1Cl + hydrogen chloride (Cl): -93
- CCc1ccc2cccc(C(=O)O)c2c1 -> CCc1ccc2ccccc2c1 + carbon dioxide (O=C=O): -27
- CCc1ccc2cccc(C(=O)O)c2c1 + nitric acid (O[N+](=O)[O-]) -> CCc1cc2c(C(=O)O)cccc2cc1[N+](=O)[O-] + water (O): -116
- CCc1ccc2cccc(C(=O)O)c2c1 + chlorine (ClCl) -> CC(Cl)c1ccc2cccc(C(=O)O)c2c1 + hydrogen chloride (Cl): -127
- CCc1ccc2cccc(C(=O)O)c2c1 + methanol (CO) -> CCc1ccc2cccc(C(=O)OC)c2c1 + water (O): -20
- CCc1ccc2cccc(C(=O)OC)c2c1 + chlorine (ClCl) -> CCc1ccc2cc(Cl)cc(C(=O)OC)c2c1 + hydrogen chloride (Cl): -122
- CCc1ccc2cccc(C(=O)OC)c2c1 + water (O) -> CCc1ccc2cccc(C(=O)O)c2c1 + methanol (CO): 20
- CCc1ccc2cccc(C(=O)OC)c2c1 + chlorine (ClCl) -> CCc1ccc2cccc(C(=O)OCCl)c2c1 + hydrogen chloride (Cl): -118
- CCc1ccc2cccc(C(=O)OC)c2c1 + methane (C) -> CCc1ccc2cccc(C)c2c1 + methyl formate (COC=O): 30
- CCc1ccc2cccc(C(=O)OC)c2c1 + chlorine (ClCl) -> CCc1ccc2cccc(C(=O)OC)c2c1Cl + hydrogen chloride (Cl): -98
- CCc1ccc2cccc(C(=O)OC)c2c1 + nitric acid (O[N+](=O)[O-]) -> CCc1ccc2cc([N+](=O)[O-])cc(C(=O)OC)c2c1 + water (O): -127
- CCc1ccc2cccc(C(=O)OC)c2c1 + chlorine (ClCl) -> COC(=O)c1cccc2ccc(C(C)Cl)cc12 + hydrogen chloride (Cl): -128
- CCc1ccc2cccc(C(=O)OC)c2c1 + nitric acid (O[N+](=O)[O-]) -> CCc1ccc2ccc([N+](=O)[O-])c(C(=O)OC)c2c1 + water (O): -110
- CCc1ccc2cccc(C(C)=O)c2c1 + chlorine (ClCl) -> CCc1ccc2ccc(Cl)c(C(C)=O)c2c1 + hydrogen chloride (Cl): -115
- CCc1ccc2cccc(C(C)=O)c2c1 + chlorine (ClCl) -> CC(=O)c1cccc2ccc(CCCl)cc12 + hydrogen chloride (Cl): -120
- CCc1ccc2cccc(C(C)=O)c2c1 + water (O) -> CCc1ccc2cccc(C(C)(O)O)c2c1: -15
- CCc1ccc2cccc(C(C)=O)c2c1 + chlorine (ClCl) -> CCc1cc(Cl)c2cccc(C(C)=O)c2c1 + hydrogen chloride (Cl): -122
- CCc1ccc2cccc(C(C)=O)c2c1 + methylamine (CN) -> CCc1ccc2cccc(C(C)=NC)c2c1 + water (O): -10
- CCc1ccc2cccc(C(C)=O)c2c1 + hydrogen cyanide (C#N) -> CCc1ccc2cccc(C(C)(O)C#N)c2c1: -35
- CCc1ccc2cccc(C(C)=O)c2c1 + nitric acid (O[N+](=O)[O-]) -> CCc1ccc2cc([N+](=O)[O-])cc(C(C)=O)c2c1 + water (O): -129
- CCc1ccc2cccc(C(C)=O)c2c1 + methane (C) -> ethane (CC) + CC(=O)c1cccc2ccc(C)cc12: 11